# Bond strengths (computed, gas phase, 298.15 K, from a machine-learned potential, ±0.6 kcal/mol)

## COCC1CCC(Oc2ccccc2)C1

bond: radicals formed | bond dissociation enthalpy (kcal/mol)
- C-O: [CH3] (methyl radical) + [O]CC1CCC(Oc2ccccc2)C1 | 84.0
- C-O: C[O] (methoxy radical) + [CH2]C1CCC(Oc2ccccc2)C1 | 86.6
- C-C: [CH2]OC + [CH]1CCC(Oc2ccccc2)C1 | 84.5
- C-O: COCC1C[CH]CC1 + [O]c1ccccc1 (phenoxy radical) | 66.9
- C-O: COCC1CCC([O])C1 + [c]1ccccc1 (phenyl radical) | 101.7
- C-H: [CH2]OCC1CCC(Oc2ccccc2)C1 + [H] (hydrogen atom) | 96.7
- C-H: CO[CH]C1CCC(Oc2ccccc2)C1 + [H] (hydrogen atom) | 95.5
- C-H: COC[C]1CCC(Oc2ccccc2)C1 + [H] (hydrogen atom) | 96.7
- C-H: COCC1[CH]CC(Oc2ccccc2)C1 + [H] (hydrogen atom) | 97.4
- C-H: COCC1C[CH]C(Oc2ccccc2)C1 + [H] (hydrogen atom) | 98.1
- C-H: COCC1CC[C](Oc2ccccc2)C1 + [H] (hydrogen atom) | 95.9
- C-H: COCC1CCC(Oc2[c]cccc2)C1 + [H] (hydrogen atom) | 112.3
- C-H: COCC1CCC(Oc2c[c]ccc2)C1 + [H] (hydrogen atom) | 112.3
- C-H: COCC1CCC(Oc2cc[c]cc2)C1 + [H] (hydrogen atom) | 113.7
- C-H: COCC1[CH]C(Oc2ccccc2)CC1 + [H] (hydrogen atom) | 98.4

## COCC1CCC(c2ccco2)C1

- C-O: [CH3] (methyl radical) + [O]CC1CCC(c2ccco2)C1 | 83.7
- C-O: C[O] (methoxy radical) + [CH2]C1CCC(c2ccco2)C1 | 86.3
- C-C: [CH2]OC + [CH]1CCC(c2ccco2)C1 | 84.0
- C-C: COCC1C[CH]CC1 + [c]1ccco1 | 109.4
- C-H: [CH2]OCC1CCC(c2ccco2)C1 + [H] (hydrogen atom) | 96.2
- C-H: CO[CH]C1CCC(c2ccco2)C1 + [H] (hydrogen atom) | 95.5
- C-H: COC[C]1CCC(c2ccco2)C1 + [H] (hydrogen atom) | 95.6
- C-H: COCC1[CH]CC(c2ccco2)C1 + [H] (hydrogen atom) | 97.0
- C-H: COCC1C[CH]C(c2ccco2)C1 + [H] (hydrogen atom) | 97.4
- C-H: COCC1CC[C](c2ccco2)C1 + [H] (hydrogen atom) | 81.6
- C-H: COCC1CCC(c2[c]cco2)C1 + [H] (hydrogen atom) | 119.9
- C-H: COCC1CCC(c2c[c]co2)C1 + [H] (hydrogen atom) | 119.6
- C-H: COCC1CCC(c2cc[c]o2)C1 + [H] (hydrogen atom) | 119.4
- C-H: COCC1[CH]C(c2ccco2)CC1 + [H] (hydrogen atom) | 97.5

## COc1ccc(C2CCC(C(C)=O)C2)cc1

- C-O: [CH3] (methyl radical) + CC(=O)C1CCC(c2ccc([O])cc2)C1 | 63.1
- C-O: C[O] (methoxy radical) + CC(=O)C1CCC(c2cc[c]cc2)C1 | 101.6
- C-C: COc1cc[c]cc1 + CC(=O)C1C[CH]CC1 | 101.3
- C-C: COc1ccc(C2C[CH]CC2)cc1 + C[C]=O (acetyl radical) | 81.0
- C-C: COc1ccc(C2CCC([C]=O)C2)cc1 + [CH3] (methyl radical) | 84.5
- C-H: [CH2]Oc1ccc(C2CCC(C(C)=O)C2)cc1 + [H] (hydrogen atom) | 97.3
- C-H: COc1[c]cc(C2CCC(C(C)=O)C2)cc1 + [H] (hydrogen atom) | 112.2
- C-H: COc1c[c]c(C2CCC(C(C)=O)C2)cc1 + [H] (hydrogen atom) | 112.2
- C-H: COc1ccc([C]2CCC(C(C)=O)C2)cc1 + [H] (hydrogen atom) | 84.4
- C-H: COc1ccc(C2[CH]CC(C(C)=O)C2)cc1 + [H] (hydrogen atom) | 97.6
- C-H: COc1ccc(C2C[CH]C(C(C)=O)C2)cc1 + [H] (hydrogen atom) | 97.5
- C-H: COc1ccc(C2CC[C](C(C)=O)C2)cc1 + [H] (hydrogen atom) | 87.2
- C-H: [CH2]C(=O)C1CCC(c2ccc(OC)cc2)C1 + [H] (hydrogen atom) | 96.2
- C-H: COc1ccc(C2[CH]C(C(C)=O)CC2)cc1 + [H] (hydrogen atom) | 96.3

## COc1ccc(C2CCC(CC#N)C2)cc1

- C-O: [CH3] (methyl radical) + N#CCC1CCC(c2ccc([O])cc2)C1 | 63.7
- C-O: C[O] (methoxy radical) + N#CCC1CCC(c2cc[c]cc2)C1 | 101.7
- C-C: COc1cc[c]cc1 + N#CCC1C[CH]CC1 | 100.6
- C-C: COc1ccc(C2C[CH]CC2)cc1 + [CH2]C#N | 81.1
- C-C: [CH2]C1CCC(c2ccc(OC)cc2)C1 + [C]#N | 122.2
- C-H: [CH2]Oc1ccc(C2CCC(CC#N)C2)cc1 + [H] (hydrogen atom) | 97.5
- C-H: COc1[c]cc(C2CCC(CC#N)C2)cc1 + [H] (hydrogen atom) | 112.4
- C-H: COc1c[c]c(C2CCC(CC#N)C2)cc1 + [H] (hydrogen atom) | 111.8
- C-H: COc1ccc([C]2CCC(CC#N)C2)cc1 + [H] (hydrogen atom) | 83.6
- C-H: COc1ccc(C2[CH]CC(CC#N)C2)cc1 + [H] (hydrogen atom) | 96.8
- C-H: COc1ccc(C2C[CH]C(CC#N)C2)cc1 + [H] (hydrogen atom) | 97.0
- C-H: COc1ccc(C2CC[C](CC#N)C2)cc1 + [H] (hydrogen atom) | 96.4
- C-H: COc1ccc(C2CCC([CH]C#N)C2)cc1 + [H] (hydrogen atom) | 93.4
- C-H: COc1ccc(C2[CH]C(CC#N)CC2)cc1 + [H] (hydrogen atom) | 97.1

## COc1ccc(C2CCC(c3cccs3)C2)cc1

- C-O: [CH3] (methyl radical) + [O]c1ccc(C2CCC(c3cccs3)C2)cc1 | 63.4
- C-O: C[O] (methoxy radical) + [c]1ccc(C2CCC(c3cccs3)C2)cc1 | 101.7
- C-C: COc1cc[c]cc1 + [CH]1CCC(c2cccs2)C1 | 100.1
- C-C: COc1ccc(C2C[CH]CC2)cc1 + [c]1cccs1 | 104.9
- C-H: [CH2]Oc1ccc(C2CCC(c3cccs3)C2)cc1 + [H] (hydrogen atom) | 97.6
- C-H: COc1[c]cc(C2CCC(c3cccs3)C2)cc1 + [H] (hydrogen atom) | 112.4
- C-H: COc1c[c]c(C2CCC(c3cccs3)C2)cc1 + [H] (hydrogen atom) | 112.0
- C-H: COc1ccc([C]2CCC(c3cccs3)C2)cc1 + [H] (hydrogen atom) | 83.6
- C-H: COc1ccc(C2[CH]CC(c3cccs3)C2)cc1 + [H] (hydrogen atom) | 96.1
- C-H: COc1ccc(C2C[CH]C(c3cccs3)C2)cc1 + [H] (hydrogen atom) | 96.2
- C-H: COc1ccc(C2CC[C](c3cccs3)C2)cc1 + [H] (hydrogen atom) | 80.3
- C-H: COc1ccc(C2CCC(c3[c]ccs3)C2)cc1 + [H] (hydrogen atom) | 115.3
- C-H: COc1ccc(C2CCC(c3c[c]cs3)C2)cc1 + [H] (hydrogen atom) | 115.2
- C-H: COc1ccc(C2CCC(c3cc[c]s3)C2)cc1 + [H] (hydrogen atom) | 117.5
- C-H: COc1ccc(C2[CH]C(c3cccs3)CC2)cc1 + [H] (hydrogen atom) | 96.3

## CP(C)C1CCC(C#N)C1

- C-P: [CH3] (methyl radical) + C[P]C1CCC(C#N)C1 | 75.1
- C-P: C[P]C + N#CC1C[CH]CC1 | 69.7
- C-C: CP(C)C1C[CH]CC1 + [C]#N | 118.0
- C-H: [CH2]P(C)C1CCC(C#N)C1 + [H] (hydrogen atom) | 97.7
- C-H: CP(C)[C]1CCC(C#N)C1 + [H] (hydrogen atom) | 92.2
- C-H: CP(C)C1[CH]CC(C#N)C1 + [H] (hydrogen atom) | 96.5
- C-H: CP(C)C1C[CH]C(C#N)C1 + [H] (hydrogen atom) | 98.0
- C-H: CP(C)C1CC[C](C#N)C1 + [H] (hydrogen atom) | 88.3
- C-H: CP(C)C1[CH]C(C#N)CC1 + [H] (hydrogen atom) | 97.4

## CP(C)C1CCC(C=O)C1

- C-P: [CH3] (methyl radical) + C[P]C1CCC(C=O)C1 | 74.9
- C-P: C[P]C + O=CC1C[CH]CC1 | 70.0
- C-C: CP(C)C1C[CH]CC1 + [CH]=O (formyl radical) | 80.7
- C-H: [CH2]P(C)C1CCC(C=O)C1 + [H] (hydrogen atom) | 98.0
- C-H: CP(C)[C]1CCC(C=O)C1 + [H] (hydrogen atom) | 92.3
- C-H: CP(C)C1[CH]CC(C=O)C1 + [H] (hydrogen atom) | 96.2
- C-H: CP(C)C1C[CH]C(C=O)C1 + [H] (hydrogen atom) | 96.3
- C-H: CP(C)C1CC[C](C=O)C1 + [H] (hydrogen atom) | 85.9
- C-H: CP(C)C1CCC([C]=O)C1 + [H] (hydrogen atom) | 89.3
- C-H: CP(C)C1[CH]C(C=O)CC1 + [H] (hydrogen atom) | 95.6

## CP(C)C1CCC(CN)C1

- C-P: [CH3] (methyl radical) + C[P]C1CCC(CN)C1 | 74.8
- C-P: C[P]C + NCC1C[CH]CC1 | 69.5
- C-C: CP(C)C1C[CH]CC1 + [CH2]N | 79.0
- C-N: [CH2]C1CCC(P(C)C)C1 + [NH2] (amino radical) | 85.4
- C-H: [CH2]P(C)C1CCC(CN)C1 + [H] (hydrogen atom) | 97.7
- C-H: CP(C)[C]1CCC(CN)C1 + [H] (hydrogen atom) | 91.9
- C-H: CP(C)C1[CH]CC(CN)C1 + [H] (hydrogen atom) | 96.1
- C-H: CP(C)C1C[CH]C(CN)C1 + [H] (hydrogen atom) | 97.0
- C-H: CP(C)C1CC[C](CN)C1 + [H] (hydrogen atom) | 95.6
- C-H: CP(C)C1CCC([CH]N)C1 + [H] (hydrogen atom) | 92.4
- N-H: CP(C)C1CCC(C[NH])C1 + [H] (hydrogen atom) | 99.4
- C-H: CP(C)C1[CH]C(CN)CC1 + [H] (hydrogen atom) | 96.2